**Calculated heats of reaction (isolated molecules, 298.15 K, machine-learned potential, ±3 kJ/mol)**

reaction: reaction enthalpy (kJ/mol); ΔG (kJ/mol)
- CC(=O)OCC(O)CC(C)(C)C + water (O) ⇌ acetic acid (CC(=O)O) + CC(C)(C)CC(O)CO: 14.2; 8.2
- CC(=O)OCC(O)CC(C)(C)C ⇌ CC(=O)OCC(=O)CC(C)(C)C + hydrogen ([H][H]): 60.3; 26.4
- CC(=O)OCC(O)CC(C)(C)C ⇌ CC(=O)OCC=CC(C)(C)C + water (O): 42.2; -5.8
- CC(=O)OCC(O)CC(C)(C)C + methane (C) ⇌ CC(=O)OCC(C)O + neopentane (CC(C)(C)C): 1.0; -3.9
- COc1ccnc(C(N)=O)n1 + chlorine (ClCl) ⇌ NC(=O)c1nccc(OCCl)n1 + hydrogen chloride (Cl): -117.6; -114.9
- COc1ccnc(C(N)=O)n1 + methane (C) ⇌ COc1ccnc(C)n1 + formamide (NC=O): 23.8; 11.1
- COc1ccnc(C(N)=O)n1 + water (O) ⇌ COc1ccnc(C(=O)O)n1 + ammonia (N): 14.6; 16.3
- COc1ccnc(C(N)=O)n1 + nitric acid (O[N+](=O)[O-]) ⇌ COc1nc(C(N)=O)ncc1[N+](=O)[O-] + water (O): -88.5; -83.1
- CCc1cnc(O)nc1 + methane (C) ⇌ ethane (CC) + Cc1cnc(O)nc1: 11.2; 6.0
- CCc1cnc(O)nc1 + chlorine (ClCl) ⇌ CC(Cl)c1cnc(O)nc1 + hydrogen chloride (Cl): -122.3; -118.8
- CCc1cnc(O)nc1 + nitric acid (O[N+](=O)[O-]) ⇌ CCc1cnc(O)nc1[N+](=O)[O-] + water (O): -108.3; -101.3
- CCc1cnc(O)nc1 + chlorine (ClCl) ⇌ Oc1ncc(CCCl)cn1 + hydrogen chloride (Cl): -118.3; -115.1
- CC(=O)NC(C=O)Cc1ccc(Cl)cc1 + chlorine (ClCl) ⇌ CC(=O)NC(C=O)Cc1ccc(Cl)cc1Cl + hydrogen chloride (Cl): -122.0; -117.9
- CC(=O)NC(C=O)Cc1ccc(Cl)cc1 + chlorine (ClCl) ⇌ CC(=O)NC(C=O)Cc1ccc(Cl)c(Cl)c1 + hydrogen chloride (Cl): -116.1; -110.7
- CC(=O)NC(C=O)Cc1ccc(Cl)cc1 + nitric acid (O[N+](=O)[O-]) ⇌ CC(=O)NC(C=O)Cc1ccc(Cl)c([N+](=O)[O-])c1 + water (O): -98.4; -90.6
- CC(=O)NC(C=O)Cc1ccc(Cl)cc1 + methane (C) ⇌ formaldehyde (C=O) + CC(=O)NC(C)Cc1ccc(Cl)cc1: 42.8; 37.4
- CSCCOc1ccccc1 + nitric acid (O[N+](=O)[O-]) ⇌ CSCCOc1ccccc1[N+](=O)[O-] + water (O): -105.3; -99.4
- CSCCOc1ccccc1 + methane (C) ⇌ CCOc1ccccc1 + dimethyl sulfide (CSC): 10.5; 2.9
- CSCCOc1ccccc1 + nitric acid (O[N+](=O)[O-]) ⇌ CSCCOc1ccc([N+](=O)[O-])cc1 + water (O): -132.2; -125.9
- CSCCOc1ccccc1 + chlorine (ClCl) ⇌ CSCCOc1ccc(Cl)cc1 + hydrogen chloride (Cl): -121.5; -119.1
- CN=C(CC=O)OC + hydrogen ([H][H]) ⇌ CNC(CC=O)OC: -58.8; -18.5
- CN=C(CC=O)OC + hydroxylamine (NO) ⇌ CN=C(CC=NO)OC + water (O): -55.8; -48.4
- CN=C(CC=O)OC + methanol (CO) ⇌ CN=C(CC(O)OC)OC: -60.6; -2.6
- CN=C(CC=O)OC + methane (C) ⇌ propanal (CCC=O) + CN=COC: 17.1; 11.9